## Computed heats of reaction (gas phase, 298.15 K, machine-learned potential, ±0.8 kcal/mol)

reaction: type, reaction enthalpy (kcal/mol), ΔG (kcal/mol)
- OCC(CCCl)Cc1ccccc1 + O[N+](=O)[O-] (nitric acid) = O=[N+]([O-])c1ccc(CC(CO)CCCl)cc1 + O (water): nitration of the aromatic ring with nitric acid, -31.1, -29.4
- OCC(CCCl)Cc1ccccc1 + C (methane) = CC(CO)Cc1ccccc1 + CCCl (chloroethane): exchange of groups with methane, 3.1, 0.5
- OCC(CCCl)Cc1ccccc1 + ClCl (chlorine) = OCC(CCCl)Cc1ccc(Cl)cc1 + Cl (hydrogen chloride): chlorination of the aromatic ring, -29.4, -28.7
- OCC(CCCl)Cc1ccccc1 + ClCl (chlorine) = OC(Cl)C(CCCl)Cc1ccccc1 + Cl (hydrogen chloride): chlorination of a saturated carbon, -34.1, -32.7